Computed acidities (isolated molecules, 298.15 K, from a machine-learned potential, ±3 kJ/mol)

COC1CCC(c2ccc(N)cc2)C1=O

ion formed: atom; deprotonation enthalpy (kJ/mol)
COC1CC[C-](c2ccc(N)cc2)C1=O: C; 1450
CO[C-]1CCC(c2ccc(N)cc2)C1=O: C; 1509
COC1CCC(c2ccc([NH-])cc2)C1=O: N; 1517

CCNC(=O)NCS

CCNC(=O)NC[S-]: S; 1423
CCNC(=O)[N-]CS: N; 1476
CC[N-]C(=O)NCS: N; 1482

CC(=O)NCOc1cccc(C(N)=O)c1

CC(=O)[N-]COc1cccc(C(N)=O)c1: N; 1420
[CH2-]C(=O)NCOc1cccc(C(N)=O)c1: C; 1485
CC(=O)NCOc1cccc(C([NH-])=O)c1: N; 1488